Calculated tautomeric equilibria (isolated molecules, 298.15 K, machine-learned potential, ±0.02 eV)

tautomer A: tautomer B, ΔH (A to B) (eV), ΔG (A to B) (eV)
CC(C=CO)Oc1ccccc1: CC(CC=O)Oc1ccccc1, -0.417, -0.414